## Enthalpies of isomers, computed (gas phase, 298.15 K)

### C7H10O (±0.8 kJ/mol)

| isomer | ΔH relative to the lowest isomer listed (kJ/mol) |
| --- | --- |
| CC/C=C\C=C/C=O | 18.4 |
| CC/C=C/C=C\C=O | 11.1 |
| CC/C=C\C=C\C=O | 6.2 |
| CC/C=C/C=C/C=O | 0.0 |

### C5H12O3Si (±1.7 kJ/mol)

| isomer | ΔH relative to the lowest isomer listed (kJ/mol) |
| --- | --- |
| C[Si](C)(C)[C@@H]1COOO1 | 424.3 |
| C[Si](C)(C)[C@@H]1OCOO1 | 227.7 |
| CO[C@@](O)([SiH3])C[C@@H]1CO1 | 214.7 |
| O[C@H](C[C@H]1CO1)[C@@H](O)[SiH3] | 188.0 |
| CO[C@@](O)(C[SiH3])[C@@H]1CO1 | 180.4 |
| COC(C=O)(C[SiH3])OC | 156.5 |
| COC[C@@H](O)C(=O)C[SiH3] | 94.6 |
| CO[C@@](O)([SiH3])CC(C)=O | 89.6 |
| COCCOC(=O)C[SiH3] | 66.1 |
| CO[C@@H](O)CC(=O)C[SiH3] | 62.5 |
| C[C@@H](C[SiH3])OC(=O)CO | 14.1 |
| CC(=O)CC(O)(O)C[SiH3] | 0.0 |